**Conformers of Cl[C@@H]1N[C@@H]2CCC[C@@H]12 (calculated, gas phase, atoms numbered as in the SMILES, hydrogens last, ±0.4 kJ/mol)**

conformer: shape | relative energy (kJ/mol)
1: differs in other angles | 0.0
2: differs in other angles | 13.5